Calculated electron affinities of radicals (gas phase, 298.15 K, machine-learned potential, ±0.4 kcal/mol)

{"radical": "O=C[CH]NCC=O", "anion": "O=C[CH-]NCC=O", "electron_affinity_kcal_per_mol": 34.3}
{"radical": "O=CC[N]CC=O", "anion": "O=CC[N-]CC=O", "electron_affinity_kcal_per_mol": 43.6}